## Bond dissociation enthalpies (calculated, isolated molecules, 298.15 K, ±0.02 eV)

### CCC(C)[SiH3]

bond,radicals formed,bond dissociation enthalpy (eV)
C-H,[CH2]CC(C)[SiH3] + [H],4.375
C-H,[CH2]C([SiH3])CC + [H],4.263
C-H,C[CH]C(C)[SiH3] + [H],4.160
C-H,CC[C](C)[SiH3] + [H],4.075
Si-H,CCC(C)[SiH2] + [H],4.003
C-C,[CH3] + [CH2]C(C)[SiH3],3.746
C-C,CC[CH][SiH3] + [CH3],3.669
C-C,[CH2]C + C[CH][SiH3],3.609
C-Si,C[CH]CC + [SiH3],3.536

### CCC(C)c1ccc(C#N)cc1

bond,radicals formed,bond dissociation enthalpy (eV)
C-C,CCC(C)c1cc[c]cc1 + [C]#N,5.833
C-H,CCC(C)c1c[c]c(C#N)cc1 + [H],4.951
C-H,CCC(C)c1[c]cc(C#N)cc1 + [H],4.908
C-C,C[CH]CC + N#Cc1cc[c]cc1,4.439
C-H,[CH2]C(CC)c1ccc(C#N)cc1 + [H],4.407
C-H,[CH2]CC(C)c1ccc(C#N)cc1 + [H],4.406
C-H,C[CH]C(C)c1ccc(C#N)cc1 + [H],4.288
C-C,[CH3] + [CH2]C(C)c1ccc(C#N)cc1,3.906
C-H,CC[C](C)c1ccc(C#N)cc1 + [H],3.742
C-C,CC[CH]c1ccc(C#N)cc1 + [CH3],3.326
C-C,[CH2]C + C[CH]c1ccc(C#N)cc1,3.264

### CCC(C)c1ccc(C)cc1

bond,radicals formed,bond dissociation enthalpy (eV)
C-H,CCC(C)c1c[c]c(C)cc1 + [H],4.870
C-H,CCC(C)c1[c]cc(C)cc1 + [H],4.848
C-C,CCC(C)c1cc[c]cc1 + [CH3],4.478
C-H,[CH2]C(CC)c1ccc(C)cc1 + [H],4.401
C-C,C[CH]CC + Cc1cc[c]cc1,4.400
C-H,[CH2]CC(C)c1ccc(C)cc1 + [H],4.399
C-H,C[CH]C(C)c1ccc(C)cc1 + [H],4.287
C-C,[CH3] + [CH2]C(C)c1ccc(C)cc1,3.900
C-H,[CH2]c1ccc(C(C)CC)cc1 + [H],3.871
C-H,CC[C](C)c1ccc(C)cc1 + [H],3.787
C-C,CC[CH]c1ccc(C)cc1 + [CH3],3.353
C-C,[CH2]C + C[CH]c1ccc(C)cc1,3.290

### CCC(C)c1ccc(OC)cc1

bond,radicals formed,bond dissociation enthalpy (eV)
C-H,CCC(C)c1c[c]c(OC)cc1 + [H],4.873
C-H,CCC(C)c1[c]cc(OC)cc1 + [H],4.852
C-C,C[CH]CC + COc1cc[c]cc1,4.425
C-O,CCC(C)c1cc[c]cc1 + C[O],4.409
C-H,[CH2]CC(C)c1ccc(OC)cc1 + [H],4.405
C-H,[CH2]C(CC)c1ccc(OC)cc1 + [H],4.401
C-H,C[CH]C(C)c1ccc(OC)cc1 + [H],4.287
C-H,[CH2]Oc1ccc(C(C)CC)cc1 + [H],4.224
C-C,[CH3] + [CH2]C(C)c1ccc(OC)cc1,3.901
C-H,CC[C](C)c1ccc(OC)cc1 + [H],3.788
C-C,CC[CH]c1ccc(OC)cc1 + [CH3],3.343
C-C,[CH2]C + C[CH]c1ccc(OC)cc1,3.285
C-O,CCC(C)c1ccc([O])cc1 + [CH3],2.756